## Calculated conformers (isolated molecules, atoms numbered as in the SMILES, hydrogens last, from a machine-learned potential, ±0.1 kcal/mol)

### NC(=O)[C@H]1CCC[C@@H](S)N1

| conformer | shape | ΔE (kcal/mol) |
| --- | --- | --- |
| 1 | H11-N1-C2-O3 -173°; N1-C2-C4-C5 -100°; C7-C8-S9-H21 60°; C2 on C4 equatorial; S9 on C8 equatorial | 0.00 |
| 2 | H11-N1-C2-O3 5°; N1-C2-C4-C5 -148°; C7-C8-S9-H21 -178°; C2 on C4 equatorial; S9 on C8 equatorial | 0.79 |
| 3 | H11-N1-C2-O3 -173°; N1-C2-C4-C5 -101°; C7-C8-S9-H21 -85°; C2 on C4 equatorial; S9 on C8 equatorial | 1.37 |
| 4 | H11-N1-C2-O3 -6°; N1-C2-C4-C5 -98°; C7-C8-S9-H21 -162°; C2 on C4 equatorial; S9 on C8 equatorial | 1.42 |
| 5 | H11-N1-C2-O3 5°; N1-C2-C4-C5 -149°; C7-C8-S9-H21 38°; C2 on C4 equatorial; S9 on C8 equatorial | 1.91 |

### NC(=O)[C@H]1CCC[C@@H]([N+](=O)[O-])N1

| conformer | shape | ΔE (kcal/mol) |
| --- | --- | --- |
| 1 | H13-N1-C2-O3 5°; N1-C2-C4-C5 -148°; C7-C8-N9-O10 87°; C2 on C4 equatorial; N9 on C8 equatorial | 0.00 |
| 2 | H13-N1-C2-O3 -5°; N1-C2-C4-C5 -101°; C7-C8-N9-O10 164°; C2 on C4 equatorial; N9 on C8 equatorial | 0.07 |
| 3 | H13-N1-C2-O3 -163°; N1-C2-C4-C5 -89°; C7-C8-N9-O10 -45°; hydrogen bond N1-H···O11 2.05 Å | 2.33 |
| 4 | H13-N1-C2-O3 -167°; N1-C2-C4-C5 100°; C7-C8-N9-O10 -89°; C2 on C4 equatorial; N9 on C8 equatorial | 2.41 |